## Computed bond dissociation enthalpies of C=CC=NC(=O)OC (gas phase, 298.15 K, ±0.5 kcal/mol)

| bond | radicals formed | bond dissociation enthalpy (kcal/mol) |
| --- | --- | --- |
| C-H | [CH]=CC=NC(=O)OC + hydrogen atom, [H] | 112.2 |
| C-C | vinyl radical, [CH]=C + [CH]=NC(=O)OC | 107.1 |
| C-H | C=[C]C=NC(=O)OC + hydrogen atom, [H] | 106.2 |
| C-H | C=C[C]=NC(=O)OC + hydrogen atom, [H] | 99.6 |
| C-H | [CH2]OC(=O)N=CC=C + hydrogen atom, [H] | 99.1 |
| C-O | C=CC=NC([O])=O + methyl radical, [CH3] | 86.7 |
| C-N | C=CC=[N] + CO[C]=O | 83.4 |
| C-O | C=CC=N[C]=O + methoxy radical, C[O] | 75.7 |